Calculated geometry and vibrations (isolated molecules, Å, at the energy minimum)

CCC(=O)/N=C/c1ccc(C)cc1, C11H13NO:

Vibrational wavenumbers, cm⁻¹: 26, 36, 48, 63, 83, 125, 189, 200, 225, 253, 307, 347, 373, 416, 477, 511, 562, 584, 649, 665, 723, 773, 808, 833, 849, 859, 910, 970, 999, 1009, 1014, 1027, 1038, 1064, 1089, 1110, 1128, 1166, 1196, 1241, 1259, 1283, 1330, 1338, 1383, 1407, 1418, 1425, 1443, 1464, 1496, 1500, 1502, 1509, 1554, 1617, 1660, 1672, 1760, 3040, 3046, 3056, 3056, 3081, 3108, 3131, 3132, 3139, 3172, 3176, 3189, 3206
Zero-point energy: 135.1 kcal/mol
Entropy at 298.15 K (vibrations below 60 cm^-1 counted as 60): 484.2 J/(mol K)
Rotational constants (GHz): 3.184, 0.284, 0.267

26
CCC(=O)/N=C/c1ccc(C)cc1
C -1.3436 -0.8142 0.1374
C -1.0324 -1.1217 2.8835
C -2.2029 -1.6307 0.8509
H -0.9099 -1.2368 3.9524
H -2.9893 -2.4753 4.0491
C 2.0148 1.4532 -3.0473
H -2.6645 -3.7525 2.8817
H 3.9378 2.4193 -2.8888
H -4.0001 -2.6415 2.6106
H -1.4528 -0.6848 -0.9300
C -0.1662 -0.2984 2.1739
H 3.4407 2.0580 -4.5443
H -3.0011 -2.1490 0.3354
N 0.5339 0.9431 -1.1781
H 1.3774 1.2382 0.6794
H 1.1602 1.3991 -3.7249
C -2.0598 -1.8005 2.2332
H 0.6268 0.2277 2.6900
C -2.9815 -2.7143 2.9878
C -0.3133 -0.1372 0.7976
C 1.4760 1.8645 -1.7039
H 2.3757 0.4264 -2.9553
H 2.7072 3.4017 -3.6604
C 3.0890 2.3876 -3.5687
C 0.6067 0.7432 0.0821
O 1.7714 2.8948 -1.1432

CCC(=O)/N=C\c1ccc(C)cc1, C11H13NO:

Vibrational wavenumbers, cm⁻¹: 19, 28, 39, 73, 101, 129, 182, 209, 221, 271, 340, 364, 402, 413, 483, 537, 547, 636, 638, 661, 721, 774, 803, 828, 835, 858, 863, 960, 984, 996, 1013, 1013, 1038, 1064, 1086, 1111, 1141, 1161, 1208, 1228, 1248, 1289, 1324, 1348, 1380, 1418, 1420, 1423, 1457, 1465, 1497, 1500, 1501, 1508, 1554, 1617, 1660, 1711, 1758, 3039, 3042, 3054, 3082, 3098, 3110, 3131, 3133, 3140, 3170, 3180, 3187, 3218
Zero-point energy: 135.3 kcal/mol
Entropy at 298.15 K (vibrations below 60 cm^-1 counted as 60): 478.7 J/(mol K)
Rotational constants (GHz): 1.524, 0.446, 0.388

26
CCC(=O)/N=C\c1ccc(C)cc1
C -1.3322 2.1380 -0.9989
C 2.3002 0.1125 0.2704
C -3.4428 1.5967 0.2665
H 2.3560 -4.1083 -0.1270
H 3.0561 0.8461 0.5201
N -0.0300 2.6434 -0.9548
C 0.3816 -1.7674 -0.3801
H -2.0100 3.1636 0.7194
H 2.2675 -3.7310 1.5888
H -3.4446 0.5718 -0.0992
O -1.8694 1.8286 -2.0381
C 1.0099 1.9613 -0.6875
H -1.4103 1.5552 1.0304
C -2.0283 2.1393 0.3432
H -4.0464 2.1880 -0.4176
C 2.4859 -1.2163 0.6220
H 1.9456 2.5167 -0.6413
H 3.3844 -1.5117 1.1476
H -0.7020 -0.1620 -1.2809
H -0.3645 -2.5021 -0.6525
C 1.7481 -3.6245 0.6383
C 1.1407 0.5242 -0.3922
H 0.8031 -4.1603 0.6996
H -3.9094 1.6142 1.2496
C 0.1820 -0.4379 -0.7256
C 1.5287 -2.1783 0.2999

C=C[C@@H](OC/C=C\CO)OC(C)=O, C9H14O4:

Vibrational wavenumbers, cm⁻¹: 35, 54, 64, 75, 88, 107, 129, 153, 180, 229, 248, 269, 308, 348, 399, 414, 491, 511, 566, 585, 611, 630, 646, 694, 725, 922, 939, 956, 958, 972, 981, 1007, 1010, 1016, 1032, 1038, 1070, 1075, 1126, 1163, 1215, 1233, 1275, 1294, 1307, 1319, 1361, 1363, 1387, 1403, 1415, 1443, 1451, 1476, 1479, 1487, 1494, 1510, 1705, 1709, 1771, 3040, 3053, 3063, 3088, 3089, 3102, 3144, 3146, 3150, 3167, 3180, 3187, 3246, 3747
Zero-point energy: 140.6 kcal/mol
Entropy at 298.15 K (vibrations below 60 cm^-1 counted as 60): 504.7 J/(mol K)
Rotational constants (GHz): 1.225, 0.547, 0.456

27
C=C[C@@H](OC/C=C\CO)OC(C)=O
C 0.7941 0.8166 1.6319
H -0.5760 2.2047 2.3625
H 2.7053 -0.5707 -2.4409
C 1.6187 -2.3154 -2.9271
H -2.4888 1.8907 -1.3213
C -0.8954 0.5217 -1.0099
C -1.4044 1.8920 -1.3263
H 2.2197 -2.5785 -3.7845
H 0.4633 -1.3019 1.3771
H -1.2028 -0.8168 2.4508
H -1.6459 0.3459 3.6928
O -1.5485 -0.3535 -0.4878
H 0.7935 -2.9688 -2.6768
H -1.0171 2.2325 -2.2821
H 2.0420 -0.8650 2.0417
O 0.3935 0.3936 -1.3540
C 1.8815 -1.2311 -2.2042
O 1.9129 -0.6472 0.0527
H 1.4978 1.5977 1.3670
C -1.4683 0.2277 2.6240
O -2.6923 0.5486 1.9841
H -1.0439 2.5671 -0.5504
C 1.2720 -0.5709 1.3293
C -0.3690 1.1529 2.1965
H -2.6000 0.2648 1.0669
H 0.2939 -1.5870 -0.7926
C 1.0642 -0.8498 -1.0194

C#CCO/C=C\CO, C6H8O2:

Vibrational wavenumbers, cm⁻¹: 19, 57, 85, 177, 209, 279, 306, 339, 349, 535, 555, 647, 684, 698, 765, 919, 942, 946, 965, 1042, 1064, 1116, 1154, 1217, 1264, 1316, 1364, 1394, 1410, 1453, 1499, 1519, 1722, 2178, 3034, 3054, 3103, 3127, 3157, 3200, 3462, 3836
Zero-point energy: 80.3 kcal/mol
Entropy at 298.15 K (vibrations below 60 cm^-1 counted as 60): 396.4 J/(mol K)
Rotational constants (GHz): 3.859, 0.979, 0.869

16
C#CCO/C=C\CO
C -0.7085 -0.5761 -0.2540
H -2.4829 0.4794 -0.3459
H 0.7873 -2.6298 0.1553
C -0.9347 1.6049 -1.4616
H 2.2678 -1.8041 -0.3443
H -0.7518 2.7981 0.0573
H -1.1126 -1.3715 0.3620
C 1.5165 -1.2182 1.5310
O -1.1612 2.8513 -0.8088
H 1.8016 -0.5018 3.6620
H 0.1237 1.4655 -1.6851
C -1.4461 0.4596 -0.6514
C 1.3112 -1.6705 0.1536
O 0.5958 -0.7275 -0.6283
C 1.6665 -0.8367 2.6636
H -1.4728 1.6773 -2.4054

NS(=O)(=O)[C@@]1(C(=O)c2ccon2)CCCCO1, C9H12N2O5S:

Vibrational wavenumbers, cm⁻¹: 41, 66, 79, 120, 129, 150, 170, 201, 211, 243, 262, 281, 284, 298, 353, 385, 388, 443, 464, 480, 527, 538, 573, 598, 614, 646, 674, 752, 794, 810, 836, 870, 889, 896, 910, 922, 928, 965, 972, 981, 1024, 1061, 1078, 1093, 1118, 1139, 1147, 1169, 1179, 1195, 1232, 1256, 1304, 1314, 1327, 1370, 1377, 1385, 1397, 1410, 1467, 1479, 1480, 1488, 1506, 1522, 1566, 1594, 1764, 3039, 3049, 3062, 3066, 3092, 3112, 3123, 3128, 3280, 3304, 3472, 3624
Zero-point energy: 139.4 kcal/mol
Entropy at 298.15 K (vibrations below 60 cm^-1 counted as 60): 513.1 J/(mol K)
Rotational constants (GHz): 0.747, 0.358, 0.329

29
NS(=O)(=O)[C@@]1(C(=O)c2ccon2)CCCCO1
H 1.0384 1.5609 2.3667
S -1.7587 -0.7049 0.1691
H -2.1044 -1.5757 2.1523
C -0.2733 0.2949 -0.3388
O -1.8811 -1.6966 -0.8586
H 0.8476 3.2061 0.5313
C -1.1655 2.6575 -0.0385
H 0.0600 1.9155 -1.6469
N 1.0953 -2.3431 0.2778
H -1.3368 3.5829 -0.5875
O 1.9359 -3.4348 0.2979
C -0.0675 2.8386 1.0004
H -2.0977 2.3899 0.4560
C 1.2662 -1.7749 -0.8904
O 0.5740 -0.2686 -2.5139
C -0.7674 1.5669 -1.0282
O -2.8768 0.1412 0.4561
C 0.5080 -0.5753 -1.3494
C 0.2113 1.5090 1.6639
N -1.2955 -1.3161 1.6057
H 2.5497 -2.2304 -2.6700
H -0.5802 -2.0304 1.5132
C 2.2241 -2.4702 -1.6761
H -0.6736 1.1435 2.1895
O 0.6224 0.5239 0.7046
H 3.2959 -4.3005 -0.9734
C 2.6006 -3.4872 -0.8717
H -1.5855 1.3174 -1.7028
H -0.3655 3.5606 1.7617

CCO/N=C/c1ccccc1, C9H11NO:

Vibrational wavenumbers, cm⁻¹: 31, 67, 105, 117, 191, 223, 292, 320, 334, 408, 426, 518, 564, 627, 633, 704, 768, 806, 851, 860, 927, 930, 965, 970, 992, 1008, 1017, 1048, 1100, 1104, 1127, 1173, 1195, 1201, 1239, 1324, 1330, 1356, 1378, 1395, 1420, 1482, 1492, 1499, 1515, 1534, 1622, 1653, 1664, 3046, 3056, 3114, 3120, 3124, 3142, 3175, 3185, 3196, 3207, 3212
Zero-point energy: 114.5 kcal/mol
Entropy at 298.15 K (vibrations below 60 cm^-1 counted as 60): 422.7 J/(mol K)
Rotational constants (GHz): 3.421, 0.467, 0.427

22
CCO/N=C/c1ccccc1
H 2.4362 0.8487 2.0306
H 4.2194 -1.1549 0.5605
H -2.2176 -2.1311 -0.7473
C -3.4818 -0.4292 -1.0892
C 3.2804 0.1639 1.9919
H 4.1868 0.7159 2.2400
C -1.1277 -0.2947 -0.5477
N 1.1941 -0.3394 0.0064
C -2.4098 1.7183 -0.9034
H -0.3149 1.6848 -0.4226
O 2.2489 -1.2080 0.2615
H -2.4616 2.7970 -0.9483
H 0.1235 -2.0773 -0.2063
H 3.1332 -0.6155 2.7376
H 3.5541 0.3277 -0.1466
C 3.4002 -0.4405 0.6116
C -1.2049 1.1012 -0.6081
C 0.1200 -0.9900 -0.2337
H -4.3630 -1.0259 -1.2758
C -3.5525 0.9565 -1.1446
H -4.4891 1.4436 -1.3750
C -2.2739 -1.0511 -0.7914